**Computed conformers (isolated molecules, atoms numbered as in the SMILES, hydrogens last, from a machine-learned potential, ±0.1 kcal/mol)**

**CC(=O)O[C@H]1C[C@H](C=O)CC[C@@H]1C(N)=O**

conformer	shape	energy above the lowest (kcal/mol)
1	C1-C2-O4-C5 -174°; C2-O4-C5-C6 123°; C6-C7-C8-O9 3°; C11-C12-C13-N14 -97°; C12-C13-N14-H29 -20°; O4 on C5 equatorial; C8 on C7 axial; C13 on C12 equatorial; hydrogen bond N14-H···O3 2.04 Å	0.00
2	C1-C2-O4-C5 -180°; C2-O4-C5-C6 158°; C6-C7-C8-O9 -129°; C11-C12-C13-N14 166°; C12-C13-N14-H29 -8°; O4 on C5 axial; C8 on C7 equatorial; C13 on C12 axial	0.60
3	C1-C2-O4-C5 178°; C2-O4-C5-C6 164°; C6-C7-C8-O9 -131°; C11-C12-C13-N14 158°; C12-C13-N14-H29 171°; hydrogen bond N14-H···O3 2.11 Å	2.53
4	C1-C2-O4-C5 -179°; C2-O4-C5-C6 83°; C6-C7-C8-O9 -126°; C11-C12-C13-N14 -179°; C12-C13-N14-H29 -171°; O4 on C5 axial; C8 on C7 equatorial; C13 on C12 axial	2.80

**CC(=O)O[C@H]1C[C@@H](C=O)CC[C@H]1C(N)=O**

conformer	shape	energy above the lowest (kcal/mol)
1	C1-C2-O4-C5 180°; C2-O4-C5-C6 167°; C6-C7-C8-O9 -122°; C11-C12-C13-N14 -131°; C12-C13-N14-H29 179°; O4 on C5 equatorial; C8 on C7 equatorial; C13 on C12 axial	0.00
2	C1-C2-O4-C5 -178°; C2-O4-C5-C6 80°; C6-C7-C8-O9 130°; C11-C12-C13-N14 -116°; C12-C13-N14-H29 -174°; O4 on C5 equatorial; C8 on C7 equatorial; C13 on C12 axial	1.14
3	C1-C2-O4-C5 -180°; C2-O4-C5-C6 81°; C6-C7-C8-O9 -122°; C11-C12-C13-N14 -123°; C12-C13-N14-H29 -18°; O4 on C5 equatorial; C8 on C7 equatorial; C13 on C12 axial	1.21
4	C1-C2-O4-C5 169°; C2-O4-C5-C6 162°; C6-C7-C8-O9 6°; C11-C12-C13-N14 41°; C12-C13-N14-H29 172°; O4 on C5 equatorial; C8 on C7 equatorial; C13 on C12 axial	4.12

**CP(C)[C@H]1N[C@H]1CF**

conformer	shape	energy above the lowest (kcal/mol)
1	C1-P2-C4-N5 -168°; N5-C6-C7-F8 151°	0.00
2	C1-P2-C4-N5 82°; N5-C6-C7-F8 -90°	0.59
3	C1-P2-C4-N5 -20°; N5-C6-C7-F8 -90°	2.36
4	C1-P2-C4-N5 -171°; N5-C6-C7-F8 18°	3.21

**CP(C)[C@H]1N[C@@H]1CF**

conformer	shape	energy above the lowest (kcal/mol)
1	C1-P2-C4-N5 -164°; N5-C6-C7-F8 -153°	0.00
2	C1-P2-C4-N5 -168°; N5-C6-C7-F8 -51°	1.82
3	C1-P2-C4-N5 -171°; N5-C6-C7-F8 -155°	2.56

**CC(=O)NC/N=C/C1CCC1**

conformer	shape	energy above the lowest (kcal/mol)
1	C1-C2-N4-C5 -172°; C2-N4-C5-N6 79°; N4-C5-N6-C7 -111°; N6-C7-C8-C9 -125°	0.00
2	C1-C2-N4-C5 -171°; C2-N4-C5-N6 77°; N4-C5-N6-C7 -110°; N6-C7-C8-C9 -127°	0.71
3	C1-C2-N4-C5 -177°; C2-N4-C5-N6 -175°; N4-C5-N6-C7 137°; N6-C7-C8-C9 113°	1.62
4	C1-C2-N4-C5 -179°; C2-N4-C5-N6 166°; N4-C5-N6-C7 -140°; N6-C7-C8-C9 102°	1.67

**O=C(CC(F)F)C[C@H](O)Oc1ccccc1**

conformer	shape	energy above the lowest (kcal/mol)
1	O1-C2-C3-C4 5°; C2-C3-C4-F5 76°; O1-C2-C7-C8 -60°; C2-C7-C8-O9 66°; C7-C8-O9-H23 -44°; hydrogen bond O9-H···O1 2.02 Å	0.00
2	O1-C2-C3-C4 -94°; C2-C3-C4-F5 -178°; O1-C2-C7-C8 -59°; C2-C7-C8-O9 65°; C7-C8-O9-H23 -41°; hydrogen bond O9-H···O1 2.00 Å	0.53
3	O1-C2-C3-C4 -119°; C2-C3-C4-F5 -68°; O1-C2-C7-C8 -35°; C2-C7-C8-O9 60°; C7-C8-O9-H23 -48°; hydrogen bond O9-H···O1 1.94 Å	0.99
4	O1-C2-C3-C4 -10°; C2-C3-C4-F5 170°; O1-C2-C7-C8 -61°; C2-C7-C8-O9 66°; C7-C8-O9-H23 -42°; hydrogen bond O9-H···O1 2.00 Å	2.28
5	O1-C2-C3-C4 23°; C2-C3-C4-F5 73°; O1-C2-C7-C8 127°; C2-C7-C8-O9 -51°; C7-C8-O9-H23 -57°	2.39